## Calculated conformers of CP(C)CCNc1coc2c1[C@](N)(S(C)(=O)=O)CC2 (gas phase, atoms numbered as in the SMILES, hydrogens last, ±0.004 eV)

{"conformer": "1", "shape": "C1-P2-C4-C5 -63°; P2-C4-C5-N6 -46°; C4-C5-N6-C7 -60°; C5-N6-C7-C8 -18°; C11-C12-N13-H32 -176°; hydrogen bond N6-H···O17 2.09 Å", "relative_energy_ev": 0.000}
{"conformer": "2", "shape": "C1-P2-C4-C5 -180°; P2-C4-C5-N6 -62°; C4-C5-N6-C7 178°; C5-N6-C7-C8 16°; C11-C12-N13-H32 58°", "relative_energy_ev": 0.050}
{"conformer": "3", "shape": "C1-P2-C4-C5 -79°; P2-C4-C5-N6 -179°; C4-C5-N6-C7 -177°; C5-N6-C7-C8 -10°; C11-C12-N13-H32 -53°; hydrogen bond N6-H···O16 2.23 Å", "relative_energy_ev": 0.068}
{"conformer": "4", "shape": "C1-P2-C4-C5 -177°; P2-C4-C5-N6 177°; C4-C5-N6-C7 -70°; C5-N6-C7-C8 -15°; C11-C12-N13-H32 63°; hydrogen bond N6-H···O17 2.21 Å", "relative_energy_ev": 0.082}
{"conformer": "5", "shape": "C1-P2-C4-C5 79°; P2-C4-C5-N6 -176°; C4-C5-N6-C7 82°; C5-N6-C7-C8 -7°; C11-C12-N13-H32 63°; hydrogen bond N6-H···O16 2.21 Å", "relative_energy_ev": 0.095}